## Computed vibrations of CC(=O)C[C@@H]1CC[C@@H](C(C)(C)C)C1=O, C12H20O2 (gas phase, harmonic)

Frequencies (harmonic, cm-1): 25, 38, 67, 91, 107, 120, 169, 204, 229, 253, 262, 270, 281, 294, 318, 342, 364, 402, 414, 456, 486, 508, 546, 569, 643, 700, 761, 788, 802, 846, 900, 925, 936, 951, 953, 963, 975, 998, 1004, 1034, 1037, 1066, 1084, 1130, 1152, 1175, 1182, 1203, 1238, 1249, 1268, 1292, 1307, 1312, 1323, 1333, 1359, 1374, 1386, 1399, 1401, 1405, 1428, 1444, 1474, 1485, 1486, 1493, 1497, 1499, 1508, 1514, 1515, 1530, 1772, 1786, 3006, 3009, 3023, 3026, 3030, 3038, 3039, 3047, 3064, 3078, 3093, 3098, 3101, 3106, 3110, 3117, 3118, 3120, 3141, 3165
Zero-point energy: 787.3 kJ/mol
Entropy at 298.15 K (vibrations below 60 cm^-1 counted as 60): 515.6 J/(mol K)
Rotational constants (GHz): 1.360, 0.414, 0.387